**Conformers of C[Si](C)(C)[C@@H]1C[C@@H](S(N)(=O)=O)CS1, computed (gas phase, atoms numbered as in the SMILES, hydrogens last, ±0.4 kJ/mol)**

| conformer | shape | energy above the lowest (kJ/mol) |
| --- | --- | --- |
| 1 | C1-Si2-C5-C6 51°; C6-C7-S8-N9 -179°; C7-S8-N9-H27 -119° | 0.00 |
| 2 | C1-Si2-C5-C6 172°; C6-C7-S8-N9 60°; C7-S8-N9-H27 -117° | 0.23 |
| 3 | C1-Si2-C5-C6 -70°; C6-C7-S8-N9 -177°; C7-S8-N9-H27 114° | 0.41 |
| 4 | C1-Si2-C5-C6 50°; C6-C7-S8-N9 -64°; C7-S8-N9-H27 119° | 0.76 |
| 5 | C1-Si2-C5-C6 52°; C6-C7-S8-N9 69°; C7-S8-N9-H27 112° | 3.35 |